# Binding of pairs of molecules (calculated, gas phase, best geometry found, against the relaxed molecules far apart, machine-learned potential, ±0.4 kJ/mol)

pair: energy gained on contact (kJ/mol) | closest contact
c1ccncc1 with CC(C)C: 10.3 | H···H 2.86 Å